**Enthalpies of isomers of C12H16O, computed (gas phase, 298.15 K, machine-learned potential, ±1 kJ/mol)**

isomer: enthalpy above the lowest of these (kJ/mol)
C/C(=C\Cc1ccccc1)CCO: 1.5
C/C(=C/Cc1ccccc1)CCO: 0.0